Geometry (calculated, isolated molecules, Å, at the energy minimum):

**CS(=O)(=O)C1(CCC[C@H]2CCc3[nH]ccc3C2)CCCC1, C17H27NO2S**

Rotational constants (GHz): 0.709, 0.105, 0.102

48
C17H27NO2S
C 2.32 0.98 4.48
S 3.09 -0.13 3.33
O 2.80 -1.47 3.76
O 4.46 0.29 3.21
C 2.28 0.16 1.75
C 0.81 -0.27 1.87
C -0.01 -0.04 0.61
C -1.48 -0.42 0.84
C -2.36 -0.39 -0.41
C -2.28 0.94 -1.16
C -3.37 1.05 -2.23
C -3.40 -0.22 -3.00
N -4.04 -0.42 -4.20
C -3.86 -1.72 -4.61
C -3.11 -2.36 -3.65
C -2.82 -1.41 -2.63
C -2.05 -1.56 -1.36
C 2.47 1.64 1.33
C 2.97 1.58 -0.11
C 3.88 0.35 -0.09
C 3.08 -0.67 0.72
H 2.89 0.86 5.40
H 2.39 2.00 4.12
H 1.29 0.68 4.65
H 0.78 -1.33 2.14
H 0.33 0.28 2.68
H 0.05 1.01 0.30
H 0.39 -0.63 -0.22
H -1.89 0.27 1.58
H -1.52 -1.42 1.28
H -3.40 -0.52 -0.08
H -2.37 1.77 -0.45
H -1.30 1.03 -1.64
H -3.17 1.90 -2.88
H -4.34 1.23 -1.75
H -4.55 0.28 -4.71
H -4.29 -2.07 -5.53
H -2.81 -3.39 -3.68
H -0.98 -1.60 -1.57
H -2.31 -2.50 -0.87
H 1.54 2.21 1.45
H 3.24 2.11 1.94
H 3.47 2.49 -0.42
H 2.13 1.41 -0.80
H 4.80 0.60 0.43
H 4.14 -0.01 -1.09
H 2.38 -1.20 0.08
H 3.71 -1.42 1.19

**CS(=O)(=O)[C@]1(CCCc2ccccc2)CC[C@H]2N[C@H]2C1, C16H23NO2S**

Rotational constants (GHz): 0.474, 0.208, 0.176

43
C16H23NO2S
C 1.76 -0.20 -2.63
S 2.68 -0.21 -1.11
O 3.16 -1.56 -0.94
O 3.63 0.87 -1.18
C 1.51 0.15 0.22
C 0.34 -0.84 0.07
C -0.63 -0.87 1.25
C -1.81 -1.81 0.97
C -2.62 -1.39 -0.22
C -3.41 -0.24 -0.17
C -4.12 0.19 -1.29
C -4.07 -0.54 -2.47
C -3.29 -1.69 -2.53
C -2.58 -2.11 -1.42
C 1.01 1.60 0.06
C 1.85 2.66 0.76
C 2.02 2.33 2.22
N 0.92 1.56 2.83
C 2.22 0.92 2.58
C 2.33 -0.13 1.51
H 1.05 -1.02 -2.64
H 1.27 0.76 -2.78
H 2.52 -0.35 -3.39
H 0.74 -1.84 -0.08
H -0.23 -0.57 -0.83
H -1.01 0.13 1.45
H -0.12 -1.19 2.15
H -1.43 -2.83 0.82
H -2.45 -1.84 1.86
H -3.46 0.33 0.75
H -4.73 1.08 -1.23
H -4.62 -0.21 -3.34
H -3.25 -2.27 -3.45
H -1.97 -3.01 -1.47
H 0.00 1.65 0.46
H 0.94 1.85 -1.00
H 1.36 3.63 0.65
H 2.84 2.73 0.29
H 2.50 3.08 2.84
H 0.84 1.80 3.81
H 2.83 0.71 3.46
H 3.39 -0.19 1.26
H 2.06 -1.11 1.90

**CS(=O)(=O)[C@]1(CCCc2ccccc2)CC[C@@H]2N[C@@H]2C1, C16H23NO2S**

Rotational constants (GHz): 0.557, 0.213, 0.190

43
C16H23NO2S
C 2.29 0.94 0.36
S 1.53 1.04 -1.23
O 1.85 -0.17 -1.94
O 1.92 2.30 -1.81
C -0.26 1.09 -0.93
C -0.70 -0.08 -0.05
C -0.64 -1.49 -0.64
C -0.68 -2.56 0.45
C 0.54 -2.50 1.33
C 1.79 -2.85 0.81
C 2.94 -2.74 1.59
C 2.85 -2.28 2.90
C 1.62 -1.93 3.43
C 0.47 -2.04 2.65
C -0.91 1.07 -2.33
C -2.43 1.06 -2.22
C -2.95 2.14 -1.32
N -2.43 3.49 -1.58
C -2.05 2.80 -0.34
C -0.58 2.42 -0.22
H 1.95 1.76 0.99
H 2.08 -0.03 0.82
H 3.35 1.04 0.16
H -1.73 0.13 0.27
H -0.11 -0.05 0.87
H 0.27 -1.61 -1.22
H -1.48 -1.64 -1.33
H -0.75 -3.54 -0.01
H -1.58 -2.43 1.07
H 1.87 -3.19 -0.21
H 3.90 -3.01 1.17
H 3.75 -2.19 3.51
H 1.54 -1.57 4.44
H -0.49 -1.77 3.06
H -0.56 0.19 -2.88
H -0.58 1.95 -2.87
H -2.86 1.18 -3.22
H -2.77 0.09 -1.84
H -3.99 2.06 -1.04
H -3.14 4.18 -1.39
H -2.50 3.16 0.57
H 0.02 3.22 -0.65
H -0.33 2.33 0.83

**CS(=O)(=O)[C@]1(CCN)CCS[C@H]2CC[C@@H]21, C10H19NO2S2**

Rotational constants (GHz): 0.770, 0.416, 0.369

34
C10H19NO2S2
C -1.12 -2.08 1.72
S -1.07 -1.24 0.17
O -0.42 -2.10 -0.77
O -2.42 -0.81 -0.12
C -0.02 0.21 0.43
C 1.30 -0.17 1.12
C 2.26 -1.15 0.44
N 1.98 -2.55 0.77
C -0.74 1.24 1.35
C -1.94 2.02 0.81
S -1.60 3.02 -0.67
C -0.97 1.61 -1.57
C -0.12 1.66 -2.85
C 0.65 0.44 -2.29
C 0.22 0.94 -0.89
H -0.13 -2.46 1.97
H -1.51 -1.42 2.49
H -1.82 -2.90 1.56
H 1.83 0.78 1.23
H 1.11 -0.53 2.14
H 2.27 -0.97 -0.64
H 3.25 -0.92 0.82
H 1.32 -2.93 0.10
H 2.83 -3.10 0.68
H 0.03 1.96 1.64
H -1.05 0.74 2.28
H -2.77 1.36 0.59
H -2.26 2.73 1.57
H -1.78 0.89 -1.71
H 0.52 2.55 -2.87
H -0.64 1.56 -3.80
H 1.72 0.37 -2.50
H 0.17 -0.50 -2.56
H 0.91 1.75 -0.63

**CS(=O)(=O)[C@]1(CCN)CCS[C@@H]2CC[C@@H]21, C10H19NO2S2**

Rotational constants (GHz): 0.766, 0.414, 0.340

34
C10H19NO2S2
C -0.61 -2.13 -1.79
S 0.84 -1.33 -1.17
O 1.54 -2.27 -0.35
O 1.53 -0.74 -2.28
C 0.24 0.01 -0.10
C -0.83 0.89 -0.80
C -0.47 1.70 -2.04
N -0.62 0.93 -3.28
C 1.51 0.80 0.26
C 1.23 1.96 1.20
S 0.64 1.41 2.82
C -0.73 0.32 2.36
C -0.65 -0.95 3.22
C 0.19 -1.61 2.11
C -0.44 -0.59 1.13
H -1.22 -2.48 -0.96
H -1.15 -1.44 -2.44
H -0.23 -2.98 -2.36
H -1.70 0.27 -1.04
H -1.16 1.58 -0.02
H 0.52 2.16 -1.93
H -1.19 2.52 -2.09
H 0.23 0.40 -3.45
H -0.74 1.56 -4.06
H 2.23 0.13 0.72
H 1.96 1.18 -0.66
H 2.16 2.49 1.41
H 0.54 2.68 0.76
H -1.66 0.88 2.35
H -1.63 -1.42 3.32
H -0.20 -0.85 4.21
H 0.03 -2.66 1.89
H 1.25 -1.44 2.25
H -1.41 -0.98 0.82

**CS(=O)(=O)[C@]1(CCO)[C@H]2OC[C@H]3CCCC[C@H]3CC[C@@H]2N[C@H]1C=O, C17H29NO5S**

Rotational constants (GHz): 0.376, 0.152, 0.140

53
C17H29NO5S
C 4.09 2.11 1.29
S 2.57 1.23 1.50
O 2.83 0.08 2.33
O 1.55 2.16 1.91
C 2.13 0.62 -0.15
C 2.08 1.81 -1.11
C 1.52 1.53 -2.50
O 1.62 2.69 -3.31
C 0.77 -0.10 0.03
O -0.35 0.70 -0.26
C -1.32 0.76 0.79
C -1.85 -0.60 1.26
C -2.87 -0.36 2.38
C -4.19 0.21 1.88
C -4.79 -0.68 0.80
C -3.79 -0.91 -0.33
C -2.47 -1.50 0.18
C -1.58 -1.88 -1.01
C -0.16 -2.38 -0.68
C 0.89 -1.31 -0.90
N 2.26 -1.77 -0.70
C 3.08 -0.57 -0.51
C 3.95 -0.31 -1.73
O 4.82 0.53 -1.73
H 4.45 2.30 2.30
H 4.79 1.49 0.73
H 3.90 3.04 0.77
H 3.08 2.22 -1.24
H 1.45 2.58 -0.64
H 2.10 0.77 -3.02
H 0.49 1.19 -2.44
H 1.01 3.35 -2.96
H 0.72 -0.48 1.05
H -0.89 1.29 1.64
H -2.12 1.37 0.37
H -1.02 -1.14 1.70
H -2.43 0.29 3.14
H -3.06 -1.32 2.87
H -4.89 0.30 2.72
H -4.04 1.21 1.49
H -5.06 -1.65 1.23
H -5.71 -0.24 0.41
H -4.22 -1.58 -1.08
H -3.59 0.03 -0.85
H -2.72 -2.43 0.70
H -2.11 -2.67 -1.55
H -1.52 -1.04 -1.70
H -0.11 -2.74 0.35
H 0.09 -3.22 -1.32
H 0.79 -0.95 -1.93
H 2.29 -2.33 0.15
H 3.78 -0.74 0.31
H 3.76 -0.97 -2.60